A distorted molecule, computed positions (Å) and forces (eV/Å, ±0.009). Atoms in the order of the SMILES, hydrogens last

# CN(C)C[S@@](C)=O

Energy above the relaxed shape: 11.986 eV

{"atoms": ["C", "N", "C", "C", "S", "C", "O", "H", "H", "H", "H", "H", "H", "H", "H", "H", "H", "H"],
 "positions": [[-1.668, -0.269, -1.064], [-0.596, 0.059, 0.084], [-1.535, 0.804, 0.822], [0.425, 0.471, -0.41], [1.809, 0.307, 0.846], [1.847, -1.379, 0.672], [2.935, 1.0, 0.25], [-0.974, -1.144, -1.871], [-2.581, -0.976, -0.738], [-1.986, 0.451, -1.843], [-2.347, 0.501, 1.491], [-1.731, 1.925, 0.366], [-0.861, 1.094, 1.706], [0.865, 0.122, -1.063], [0.673, 1.705, -0.63], [2.255, -1.662, -0.49], [1.25, -1.797, 0.677], [2.562, -1.557, 1.352]],
 "forces": [[2.045, -6.258, -2.64], [-16.073, -6.641, -0.262], [3.041, 6.432, 4.38], [5.687, 14.831, 8.049], [-2.962, 2.174, 1.031], [31.866, 19.587, -6.567], [1.687, 0.058, -0.788], [-2.039, 2.381, 2.213], [2.204, 1.996, -0.223], [0.402, 0.513, 1.199], [-0.254, -1.32, -1.537], [0.067, -2.751, 0.641], [-0.713, 0.503, -0.538], [6.509, -7.023, -11.955], [-1.376, -2.294, 0.361], [-0.413, 0.936, 2.981], [-32.205, -21.209, 1.567], [2.528, -1.917, 2.088]]}

Bond to hydrogen, length, relaxed length, force on H away from its neighbour:
C1–H8 1.378 1.088 -3.835
C1–H9 1.200 1.089 -2.914
C1–H10 1.107 1.099 -0.625
C3–H11 1.095 1.088 -0.385
C3–H12 1.226 1.099 -2.765
C3–H13 1.149 1.088 -0.705
C4–H14 0.861 1.090 15.235
C4–H15 1.278 1.098 -2.545
C6–H16 1.264 1.089 -3.084
C6–H17 0.729 1.088 38.556
C6–H18 1.003 1.086 3.559